# Car of single atoms of Cl and Na, Na13Cl13, computed

Start (Å):
Cl -9.94 0.06 0.03
Na -7.02 -0.07 -0.02
Cl -4.16 -0.08 0.03
Na -1.32 0.05 0.03
Cl 1.70 -0.06 0.17
Na 4.67 0.02 0.02
Cl 7.70 -0.04 0.01
Na 9.85 0.53 -0.05
Cl 9.93 3.48 -0.10
Na 7.51 3.83 -0.05
Cl 4.80 4.39 0.04
Na 3.47 6.93 0.10
Cl 1.11 7.95 0.04
Na -1.77 7.93 0.05
Cl -4.33 7.19 -0.11
Na -5.56 4.67 -0.06
Cl -8.09 4.05 0.03
Na -9.87 2.88 -0.04
Cl -3.19 -3.02 0.06
Na -8.76 -2.96 -0.00
Cl -7.26 -5.43 0.07
Na -4.56 -5.41 0.04
Cl 8.70 -2.97 0.11
Na 3.32 -2.92 0.05
Cl 4.60 -5.36 0.03
Na 7.31 -5.43 0.01

Relaxed: Na13Cl13
Energy released: 872 kJ/mol, ±2%

Relaxed positions (Å):
Cl (-8.57, -0.81, 0.02); Na (-6.22, 0.48, 0.05); Cl (-3.81, 1.32, 0.02); Na (-1.44, 0.29, 0.05); Cl (1.13, 0.59, 0.09); Na (3.67, 1.14, 0.05); Cl (6.03, 0.10, 0.00); Na (8.79, -0.41, -0.02); Cl (9.43, 2.07, -0.04); Na (6.97, 2.58, -0.03); Cl (4.55, 3.64, 0.02); Na (3.10, 5.69, 0.04); Cl (1.13, 7.23, 0.05); Na (-1.34, 6.88, -0.00); Cl (-3.68, 6.01, -0.06); Na (-4.83, 3.78, -0.02); Cl (-7.34, 2.86, 0.01); Na (-9.50, 1.59, -0.02); Cl (-1.38, -2.34, 0.05); Na (-7.99, -3.30, 0.02); Cl (-5.74, -4.33, 0.04); Na (-3.25, -4.01, 0.04); Cl (8.48, -2.93, -0.01); Na (1.27, -2.06, 0.07); Cl (3.46, -3.24, 0.05); Na (5.95, -2.62, 0.01)


# Spiral of single atoms of Na, Na28

Start (Å):
Na -1.58 -0.08 -0.03
Na -1.33 -1.63 -0.05
Na 0.11 -2.42 -0.01
Na 1.87 -2.20 -0.00
Na 2.95 -0.89 0.04
Na 3.34 0.69 0.06
Na 2.89 2.40 -0.05
Na 1.62 3.43 -0.14
Na -0.02 4.05 0.00
Na -1.69 3.85 -0.04
Na -3.07 3.16 0.07
Na -4.20 1.83 0.11
Na -4.73 0.34 0.05
Na -4.75 -1.31 -0.01
Na -4.39 -2.89 -0.03
Na -3.32 -4.28 -0.02
Na -1.83 -5.08 0.03
Na -0.19 -5.57 0.08
Na 1.41 -5.68 -0.06
Na 3.08 -5.05 -0.00
Na 4.41 -4.32 0.03
Na 5.48 -2.93 0.01
Na 6.29 -1.38 -0.00
Na 6.42 0.17 -0.10
Na 6.36 1.97 -0.02
Na 5.81 3.59 -0.01
Na 4.73 4.81 -0.04
Na 3.57 6.06 0.05

Relaxed: Na28
Energy released: 1904 kcal/mol, ±2%

Heated to 2200 K, 1.5 ps at each temperature: Na22, Na3, Na2 and Na


# Tree of single atoms of S and Zn, Zn6S6

Start (Å):
S (-0.04, 0.04, -0.13); Zn (-0.09, 2.15, 0.01); S (0.07, 4.23, -0.01); Zn (0.09, 6.26, 0.06); S (-0.01, 8.53, 0.02); Zn (0.00, 10.76, 0.06); S (-4.68, 4.56, -0.06); Zn (-2.32, 3.84, 0.04); S (2.26, 3.87, -0.08); Zn (4.65, 4.52, -0.00); S (-3.04, 8.46, -0.05); Zn (3.08, 8.39, 0.10)

Relaxed: Zn6S6
Energy released: 1421 kJ/mol, ±2%

Heated to 2200 K, 1.5 ps at each temperature: Zn5S6 and Zn